## Computed deprotonation enthalpies (gas phase, 298.15 K, from a machine-learned potential, ±0.5 kcal/mol)

### CCC1CC(OC)CCC1=O

ion formed: atom; deprotonation enthalpy (kcal/mol)
CC[C-]1CC(OC)CCC1=O: C; 363.7
CCC1CC(OC)C[CH-]C1=O: C; 365.8

### CCC1CC(S)CCC1=O

CCC1CC([S-])CCC1=O: S; 343.1
CC[C-]1CC(S)CCC1=O: C; 360.2
CCC1CC(S)C[CH-]C1=O: C; 362.3

### CCC1CC([N+](=O)[O-])CCC1=O

CCC1C[C-]([N+](=O)[O-])CCC1=O: C; 348.9
CC[C-]1CC([N+](=O)[O-])CCC1=O: C; 353.9
CCC1CC([N+](=O)[O-])C[CH-]C1=O: C; 356.0

### CCC1CCC(=O)C(C#N)C1

CCC1CCC(=O)[C-](C#N)C1: C; 340.7
CCC1C[CH-]C(=O)C(C#N)C1: C; 355.3